Calculated electron affinities of radicals (gas phase, 298.15 K, machine-learned potential, ±2 kJ/mol)

| radical | anion | electron affinity (kJ/mol) |
| --- | --- | --- |
| [NH]Cc1cccc(CCC=O)c1 | [NH-]Cc1cccc(CCC=O)c1 | 107.8 |
| NCc1cccc(C[CH]C=O)c1 | NCc1cccc(C[CH-]C=O)c1 | 202.7 |
| O=CC1=Cc2ccccc2[N]1 | O=Cc1cc2ccccc2[n-]1 | 287.5 |
| [C]#CCC(=O)C(=O)COC(C)=O | [C-]#CCC(=O)C(=O)COC(C)=O | 350.0 |
| C#C[CH]C(=O)C(=O)COC(C)=O | C#C[CH-]C(=O)C(=O)COC(C)=O | 267.9 |
| C#CCC(=O)C(=O)[CH]OC(C)=O | C#CCC(=O)C(=O)[CH-]OC(C)=O | 249.2 |
| C#CCC(=O)C(=O)COC([CH2])=O | C#CCC(=O)C(=O)COC([CH2-])=O | 253.0 |
| Cc1ccc2c(c1)[N]C(C1CC1)=N2 | Cc1ccc2nc(C3CC3)[n-]c2c1 | 280.4 |
| [NH]Cc1cnc(C(=O)O)cn1 | [NH-]Cc1cnc(C(=O)O)cn1 | 186.1 |
| NCc1cnc(C([O])=O)cn1 | NCc1cnc(C(=O)[O-])cn1 | 371.3 |